Effects of one substituent, computed (gas phase, 298.15 K, ±0.5 kcal/mol)

**Bond dissociation enthalpy**

{"substituent": "methylthio", "molecule": "CSCC#CCS", "product": "[C]#CCSC + [CH2]S", "bond_dissociation_enthalpy_kcal_per_mol": 117.0}
{"substituent": "dimethylamino", "molecule": "CN(C)CC#CCS", "product": "[C]#CCN(C)C + [CH2]S", "bond_dissociation_enthalpy_kcal_per_mol": 115.8}
{"substituent": "carboxy", "molecule": "O=C(O)CC#CCS", "product": "[C]#CCC(=O)O + [CH2]S", "bond_dissociation_enthalpy_kcal_per_mol": 117.4}
{"substituent": "hydroxy", "molecule": "OCC#CCS", "product": "[C]#CCO + [CH2]S", "bond_dissociation_enthalpy_kcal_per_mol": 116.6}
{"substituent": "acetamido", "molecule": "CC(=O)NCC#CCS", "product": "[C]#CCNC(C)=O + [CH2]S", "bond_dissociation_enthalpy_kcal_per_mol": 117.2}
{"substituent": "methoxy", "molecule": "COCC#CCS", "product": "[C]#CCOC + [CH2]S", "bond_dissociation_enthalpy_kcal_per_mol": 116.4}
{"substituent": "trifluoromethyl", "molecule": "FC(F)(F)CC#CCS", "product": "[C]#CCC(F)(F)F + [CH2]S", "bond_dissociation_enthalpy_kcal_per_mol": 117.6}
{"substituent": "hydroxymethyl", "molecule": "OCCC#CCS", "product": "[C]#CCCO + [CH2]S", "bond_dissociation_enthalpy_kcal_per_mol": 116.5}
{"substituent": "methoxycarbonyl", "molecule": "COC(=O)CC#CCS", "product": "[C]#CCC(=O)OC + [CH2]S", "bond_dissociation_enthalpy_kcal_per_mol": 117.3}
{"substituent": "aminomethyl", "molecule": "NCCC#CCS", "product": "[C]#CCCN + [CH2]S", "bond_dissociation_enthalpy_kcal_per_mol": 116.4}
{"substituent": "cyclopropyl", "molecule": "SCC#CCC1CC1", "product": "[CH2]S + [C]#CCC1CC1", "bond_dissociation_enthalpy_kcal_per_mol": 116.6}
{"substituent": "cyano", "molecule": "N#CCC#CCS", "product": "[C]#CCC#N + [CH2]S", "bond_dissociation_enthalpy_kcal_per_mol": 117.8}
{"substituent": "chloro", "molecule": "SCC#CCCl", "product": "[CH2]S + [C]#CCCl", "bond_dissociation_enthalpy_kcal_per_mol": 117.4}
{"substituent": "formyl", "molecule": "O=CCC#CCS", "product": "[C]#CCC=O + [CH2]S", "bond_dissociation_enthalpy_kcal_per_mol": 117.0}
{"substituent": "methylsulfonyl", "molecule": "CS(=O)(=O)CC#CCS", "product": "[C]#CCS(C)(=O)=O + [CH2]S", "bond_dissociation_enthalpy_kcal_per_mol": 118.7}
{"substituent": "phenyl", "molecule": "SCC#CCc1ccccc1", "product": "[CH2]S + [C]#CCc1ccccc1", "bond_dissociation_enthalpy_kcal_per_mol": 116.3}
{"substituent": "fluoro", "molecule": "FCC#CCS", "product": "[C]#CCF + [CH2]S", "bond_dissociation_enthalpy_kcal_per_mol": 117.3}
{"substituent": "amino", "molecule": "NCC#CCS", "product": "[C]#CCN + [CH2]S", "bond_dissociation_enthalpy_kcal_per_mol": 116.0}
{"substituent": "vinyl", "molecule": "C=CCC#CCS", "product": "[C]#CCC=C + [CH2]S", "bond_dissociation_enthalpy_kcal_per_mol": 116.8}
{"substituent": "methyl", "molecule": "CCC#CCS", "product": "[C]#CCC + [CH2]S", "bond_dissociation_enthalpy_kcal_per_mol": 116.2}
{"substituent": "ethynyl", "molecule": "C#CCC#CCS", "product": "[C]#CCC#C + [CH2]S", "bond_dissociation_enthalpy_kcal_per_mol": 116.9}
{"substituent": "tert-butyl", "molecule": "CC(C)(C)CC#CCS", "product": "[C]#CCC(C)(C)C + [CH2]S", "bond_dissociation_enthalpy_kcal_per_mol": 116.6}
{"substituent": "acetoxy", "molecule": "CC(=O)OCC#CCS", "product": "[C]#CCOC(C)=O + [CH2]S", "bond_dissociation_enthalpy_kcal_per_mol": 117.3}
{"substituent": "bromo", "molecule": "SCC#CCBr", "product": "[CH2]S + [C]#CCBr", "bond_dissociation_enthalpy_kcal_per_mol": 117.5}
{"substituent": "benzyl", "molecule": "SCC#CCCc1ccccc1", "product": "[CH2]S + [C]#CCCc1ccccc1", "bond_dissociation_enthalpy_kcal_per_mol": 117.5}
{"substituent": "ethyl", "molecule": "CCCC#CCS", "product": "[C]#CCCC + [CH2]S", "bond_dissociation_enthalpy_kcal_per_mol": 116.3}
{"substituent": "nitro", "molecule": "O=[N+]([O-])CC#CCS", "product": "[C]#CC[N+](=O)[O-] + [CH2]S", "bond_dissociation_enthalpy_kcal_per_mol": 118.3}
{"substituent": "H", "molecule": "CC#CCS", "product": "[C]#CC + [CH2]S", "bond_dissociation_enthalpy_kcal_per_mol": 116.2}
{"substituent": "isopropyl", "molecule": "CC(C)CC#CCS", "product": "[C]#CCC(C)C + [CH2]S", "bond_dissociation_enthalpy_kcal_per_mol": 116.4}
{"substituent": "carbamoyl", "molecule": "NC(=O)CC#CCS", "product": "[C]#CCC(N)=O + [CH2]S", "bond_dissociation_enthalpy_kcal_per_mol": 117.6}
{"substituent": "mercapto", "molecule": "SCC#CCS", "product": "[CH2]S + [C]#CCS", "bond_dissociation_enthalpy_kcal_per_mol": 116.9}
{"substituent": "acetyl", "molecule": "CC(=O)CC#CCS", "product": "[C]#CCC(C)=O + [CH2]S", "bond_dissociation_enthalpy_kcal_per_mol": 117.3}

**Deprotonation enthalpy**

{"substituent": "hydroxy", "molecule": "CC(=O)CNS(=O)(=O)c1cccc(O)c1", "product": "CC(=O)[CH-]NS(=O)(=O)c1cccc(O)c1", "deprotonation_enthalpy_kcal_per_mol": 343.1}
{"substituent": "trifluoromethyl", "molecule": "CC(=O)CNS(=O)(=O)c1cccc(C(F)(F)F)c1", "product": "CC(=O)[CH-]NS(=O)(=O)c1cccc(C(F)(F)F)c1", "deprotonation_enthalpy_kcal_per_mol": 339.4}
{"substituent": "nitro", "molecule": "CC(=O)CNS(=O)(=O)c1cccc([N+](=O)[O-])c1", "product": "CC(=O)[CH-]NS(=O)(=O)c1cccc([N+](=O)[O-])c1", "deprotonation_enthalpy_kcal_per_mol": 336.8}
{"substituent": "acetamido", "molecule": "CC(=O)CNS(=O)(=O)c1cccc(NC(C)=O)c1", "product": "CC(=O)[CH-]NS(=O)(=O)c1cccc(NC(C)=O)c1", "deprotonation_enthalpy_kcal_per_mol": 337.0}
{"substituent": "formyl", "molecule": "CC(=O)CNS(=O)(=O)c1cccc(C=O)c1", "product": "CC(=O)[CH-]NS(=O)(=O)c1cccc(C=O)c1", "deprotonation_enthalpy_kcal_per_mol": 338.4}
{"substituent": "mercapto", "molecule": "CC(=O)CNS(=O)(=O)c1cccc(S)c1", "product": "CC(=O)[CH-]NS(=O)(=O)c1cccc(S)c1", "deprotonation_enthalpy_kcal_per_mol": 343.4}
{"substituent": "chloro", "molecule": "CC(=O)CNS(=O)(=O)c1cccc(Cl)c1", "product": "CC(=O)[CH-]NS(=O)(=O)c1cccc(Cl)c1", "deprotonation_enthalpy_kcal_per_mol": 342.9}
{"substituent": "methylsulfonyl", "molecule": "CC(=O)CNS(=O)(=O)c1cccc(S(C)(=O)=O)c1", "product": "CC(=O)[CH-]NS(=O)(=O)c1cccc(S(C)(=O)=O)c1", "deprotonation_enthalpy_kcal_per_mol": 334.3}
{"substituent": "acetyl", "molecule": "CC(=O)CNS(=O)(=O)c1cccc(C(C)=O)c1", "product": "CC(=O)[CH-]NS(=O)(=O)c1cccc(C(C)=O)c1", "deprotonation_enthalpy_kcal_per_mol": 336.6}
{"substituent": "cyclopropyl", "molecule": "CC(=O)CNS(=O)(=O)c1cccc(C2CC2)c1", "product": "CC(=O)[CH-]NS(=O)(=O)c1cccc(C2CC2)c1", "deprotonation_enthalpy_kcal_per_mol": 341.2}
{"substituent": "bromo", "molecule": "CC(=O)CNS(=O)(=O)c1cccc(Br)c1", "product": "CC(=O)[CH-]NS(=O)(=O)c1cccc(Br)c1", "deprotonation_enthalpy_kcal_per_mol": 340.1}
{"substituent": "hydroxymethyl", "molecule": "CC(=O)CNS(=O)(=O)c1cccc(CO)c1", "product": "CC(=O)[CH-]NS(=O)(=O)c1cccc(CO)c1", "deprotonation_enthalpy_kcal_per_mol": 336.4}
{"substituent": "methyl", "molecule": "CC(=O)CNS(=O)(=O)c1cccc(C)c1", "product": "CC(=O)[CH-]NS(=O)(=O)c1cccc(C)c1", "deprotonation_enthalpy_kcal_per_mol": 343.6}
{"substituent": "vinyl", "molecule": "C=Cc1cccc(S(=O)(=O)NCC(C)=O)c1", "product": "C=Cc1cccc(S(=O)(=O)N[CH-]C(C)=O)c1", "deprotonation_enthalpy_kcal_per_mol": 340.7}
{"substituent": "methoxycarbonyl", "molecule": "COC(=O)c1cccc(S(=O)(=O)NCC(C)=O)c1", "product": "COC(=O)c1cccc(S(=O)(=O)N[CH-]C(C)=O)c1", "deprotonation_enthalpy_kcal_per_mol": 343.3}
{"substituent": "methoxy", "molecule": "COc1cccc(S(=O)(=O)NCC(C)=O)c1", "product": "COc1cccc(S(=O)(=O)N[CH-]C(C)=O)c1", "deprotonation_enthalpy_kcal_per_mol": 340.4}
{"substituent": "carbamoyl", "molecule": "CC(=O)CNS(=O)(=O)c1cccc(C(N)=O)c1", "product": "CC(=O)[CH-]NS(=O)(=O)c1cccc(C(N)=O)c1", "deprotonation_enthalpy_kcal_per_mol": 328.4}
{"substituent": "ethyl", "molecule": "CCc1cccc(S(=O)(=O)NCC(C)=O)c1", "product": "CCc1cccc(S(=O)(=O)N[CH-]C(C)=O)c1", "deprotonation_enthalpy_kcal_per_mol": 342.6}
{"substituent": "methylthio", "molecule": "CSc1cccc(S(=O)(=O)NCC(C)=O)c1", "product": "CSc1cccc(S(=O)(=O)N[CH-]C(C)=O)c1", "deprotonation_enthalpy_kcal_per_mol": 343.2}
{"substituent": "aminomethyl", "molecule": "CC(=O)CNS(=O)(=O)c1cccc(CN)c1", "product": "CC(=O)[CH-]NS(=O)(=O)c1cccc(CN)c1", "deprotonation_enthalpy_kcal_per_mol": 338.4}
{"substituent": "tert-butyl", "molecule": "CC(=O)CNS(=O)(=O)c1cccc(C(C)(C)C)c1", "product": "CC(=O)[CH-]NS(=O)(=O)c1cccc(C(C)(C)C)c1", "deprotonation_enthalpy_kcal_per_mol": 341.5}
{"substituent": "ethynyl", "molecule": "C#Cc1cccc(S(=O)(=O)NCC(C)=O)c1", "product": "C#Cc1cccc(S(=O)(=O)N[CH-]C(C)=O)c1", "deprotonation_enthalpy_kcal_per_mol": 343.2}
{"substituent": "H", "molecule": "CC(=O)CNS(=O)(=O)c1ccccc1", "product": "CC(=O)[CH-]NS(=O)(=O)c1ccccc1", "deprotonation_enthalpy_kcal_per_mol": 343.7}
{"substituent": "carboxy", "molecule": "CC(=O)CNS(=O)(=O)c1cccc(C(=O)O)c1", "product": "CC(=O)[CH-]NS(=O)(=O)c1cccc(C(=O)O)c1", "deprotonation_enthalpy_kcal_per_mol": 340.7}
{"substituent": "fluoro", "molecule": "CC(=O)CNS(=O)(=O)c1cccc(F)c1", "product": "CC(=O)[CH-]NS(=O)(=O)c1cccc(F)c1", "deprotonation_enthalpy_kcal_per_mol": 341.3}
{"substituent": "amino", "molecule": "CC(=O)CNS(=O)(=O)c1cccc(N)c1", "product": "CC(=O)[CH-]NS(=O)(=O)c1cccc(N)c1", "deprotonation_enthalpy_kcal_per_mol": 346.0}
{"substituent": "dimethylamino", "molecule": "CC(=O)CNS(=O)(=O)c1cccc(N(C)C)c1", "product": "CC(=O)[CH-]NS(=O)(=O)c1cccc(N(C)C)c1", "deprotonation_enthalpy_kcal_per_mol": 343.2}
{"substituent": "acetoxy", "molecule": "CC(=O)CNS(=O)(=O)c1cccc(OC(C)=O)c1", "product": "CC(=O)[CH-]NS(=O)(=O)c1cccc(OC(C)=O)c1", "deprotonation_enthalpy_kcal_per_mol": 342.7}
{"substituent": "isopropyl", "molecule": "CC(=O)CNS(=O)(=O)c1cccc(C(C)C)c1", "product": "CC(=O)[CH-]NS(=O)(=O)c1cccc(C(C)C)c1", "deprotonation_enthalpy_kcal_per_mol": 341.6}
{"substituent": "cyano", "molecule": "CC(=O)CNS(=O)(=O)c1cccc(C#N)c1", "product": "CC(=O)[CH-]NS(=O)(=O)c1cccc(C#N)c1", "deprotonation_enthalpy_kcal_per_mol": 338.7}

**Proton affinity**

{"substituent": "methyl", "molecule": "CCSCS(C)(=O)=O", "product": "CC[SH+]CS(C)(=O)=O", "proton_affinity_kcal_per_mol": 195.9}
{"substituent": "vinyl", "molecule": "C=CCSCS(C)(=O)=O", "product": "C=CC[SH+]CS(C)(=O)=O", "proton_affinity_kcal_per_mol": 194.9}
{"substituent": "methylsulfonyl", "molecule": "CS(=O)(=O)CSCS(C)(=O)=O", "product": "CS(=O)(=O)C[SH+]CS(C)(=O)=O", "proton_affinity_kcal_per_mol": 186.5}
{"substituent": "acetoxy", "molecule": "CC(=O)OCSCS(C)(=O)=O", "product": "CC(=O)OC[SH+]CS(C)(=O)=O", "proton_affinity_kcal_per_mol": 187.1}
{"substituent": "tert-butyl", "molecule": "CC(C)(C)CSCS(C)(=O)=O", "product": "CC(C)(C)C[SH+]CS(C)(=O)=O", "proton_affinity_kcal_per_mol": 198.9}
{"substituent": "formyl", "molecule": "CS(=O)(=O)CSCC=O", "product": "CS(=O)(=O)C[SH+]CC=O", "proton_affinity_kcal_per_mol": 191.7}
{"substituent": "phenyl", "molecule": "CS(=O)(=O)CSCc1ccccc1", "product": "CS(=O)(=O)C[SH+]Cc1ccccc1", "proton_affinity_kcal_per_mol": 197.7}
{"substituent": "nitro", "molecule": "CS(=O)(=O)CSC[N+](=O)[O-]", "product": "CS(=O)(=O)C[SH+]C[N+](=O)[O-]", "proton_affinity_kcal_per_mol": 179.6}
{"substituent": "hydroxymethyl", "molecule": "CS(=O)(=O)CSCCO", "product": "CS(=O)(=O)C[SH+]CCO", "proton_affinity_kcal_per_mol": 196.3}
{"substituent": "2-hydroxyethyl", "molecule": "CS(=O)(=O)CSCCCO", "product": "CS(=O)(=O)C[SH+]CCCO", "proton_affinity_kcal_per_mol": 199.2}
{"substituent": "methoxycarbonyl", "molecule": "COC(=O)CSCS(C)(=O)=O", "product": "COC(=O)C[SH+]CS(C)(=O)=O", "proton_affinity_kcal_per_mol": 193.2}
{"substituent": "methylthio", "molecule": "CSCSCS(C)(=O)=O", "product": "CSC[SH+]CS(C)(=O)=O", "proton_affinity_kcal_per_mol": 193.8}
{"substituent": "methoxy", "molecule": "COCSCS(C)(=O)=O", "product": "COC[SH+]CS(C)(=O)=O", "proton_affinity_kcal_per_mol": 193.3}
{"substituent": "cyclopropyl", "molecule": "CS(=O)(=O)CSCC1CC1", "product": "CS(=O)(=O)C[SH+]CC1CC1", "proton_affinity_kcal_per_mol": 196.9}
{"substituent": "ethynyl", "molecule": "C#CCSCS(C)(=O)=O", "product": "C#CC[SH+]CS(C)(=O)=O", "proton_affinity_kcal_per_mol": 191.1}
{"substituent": "mercapto", "molecule": "CS(=O)(=O)CSCS", "product": "CS(=O)(=O)C[SH+]CS", "proton_affinity_kcal_per_mol": 191.5}
{"substituent": "chloro", "molecule": "CS(=O)(=O)CSCCl", "product": "CS(=O)(=O)C[SH+]CCl", "proton_affinity_kcal_per_mol": 185.5}
{"substituent": "acetyl", "molecule": "CC(=O)CSCS(C)(=O)=O", "product": "CC(=O)C[SH+]CS(C)(=O)=O", "proton_affinity_kcal_per_mol": 195.4}
{"substituent": "cyano", "molecule": "CS(=O)(=O)CSCC#N", "product": "CS(=O)(=O)C[SH+]CC#N", "proton_affinity_kcal_per_mol": 180.4}
{"substituent": "hydroxy", "molecule": "CS(=O)(=O)CSCO", "product": "CS(=O)(=O)C[SH+]CO", "proton_affinity_kcal_per_mol": 189.6}
{"substituent": "isopropyl", "molecule": "CC(C)CSCS(C)(=O)=O", "product": "CC(C)C[SH+]CS(C)(=O)=O", "proton_affinity_kcal_per_mol": 198.1}
{"substituent": "trifluoromethyl", "molecule": "CS(=O)(=O)CSCC(F)(F)F", "product": "CS(=O)(=O)C[SH+]CC(F)(F)F", "proton_affinity_kcal_per_mol": 182.2}
{"substituent": "benzyl", "molecule": "CS(=O)(=O)CSCCc1ccccc1", "product": "CS(=O)(=O)C[SH+]CCc1ccccc1", "proton_affinity_kcal_per_mol": 200.6}
{"substituent": "carbamoyl", "molecule": "CS(=O)(=O)CSCC(N)=O", "product": "CS(=O)(=O)C[SH+]CC(N)=O", "proton_affinity_kcal_per_mol": 195.4}
{"substituent": "ethyl", "molecule": "CCCSCS(C)(=O)=O", "product": "CCC[SH+]CS(C)(=O)=O", "proton_affinity_kcal_per_mol": 197.1}
{"substituent": "fluoro", "molecule": "CS(=O)(=O)CSCF", "product": "CS(=O)(=O)C[SH+]CF", "proton_affinity_kcal_per_mol": 182.2}
{"substituent": "aminomethyl", "molecule": "CS(=O)(=O)CSCCN", "product": "CS(=O)(=O)C[SH+]CCN", "proton_affinity_kcal_per_mol": 200.6}
{"substituent": "carboxy", "molecule": "CS(=O)(=O)CSCC(=O)O", "product": "CS(=O)(=O)C[SH+]CC(=O)O", "proton_affinity_kcal_per_mol": 191.8}
{"substituent": "H", "molecule": "CSCS(C)(=O)=O", "product": "C[SH+]CS(C)(=O)=O", "proton_affinity_kcal_per_mol": 193.0}
{"substituent": "bromo", "molecule": "CS(=O)(=O)CSCBr", "product": "CS(=O)(=O)C[SH+]CBr", "proton_affinity_kcal_per_mol": 186.3}